Isomers, calculated (isolated molecules, 298.15 K)

C12H12O2 (±0.6 kcal/mol)

isomer: enthalpy above the lowest of these (kcal/mol)
- O=C[C@H]1CC[C@@H](c2ccccc2)C1=O: 0.0
- O=C1C=CC[C@H](Oc2ccccc2)C1: 9.3
- c1ccc(COCc2ccco2)cc1: 22.4
- C#CC[C@H]1CC[C@H](c2ccco2)C1=O: 48.3

C8H11ClO2 (±0.5 kcal/mol)

- O=C/C(=C\O)[C@H]1CCC[C@H]1Cl: 0.0
- C=C/C=C(\COC)C(=O)CCl: 33.1

C6H15BO3Si (±0.2 kcal/mol)

- C[Si](C)(C)[C@H](O)/C=C/B(O)O: 0.0
- C[Si](C)(C)[C@H](O)/C=C\B(O)O: 0.9

C7H8N2O2 (±0.5 kcal/mol)

- CCc1cnc(C(=O)O)cn1: 0.0
- COc1ccnc(C(N)=O)c1: 1.8
- CC(=O)c1cnc(CO)cn1: 19.2
- COc1cnc(C(C)=O)cn1: 20.0

C4H7F2NO2 (±0.4 kcal/mol)

- N[C@H](CC(F)F)C(=O)O: 0.0
- N[C@H](O)C(=O)CC(F)F: 15.1
- O=N[C@H](CCO)C(F)F: 73.9

C17H16O (±0.3 kcal/mol)

- CC(=O)c1cccc(/C=C/Cc2ccccc2)c1: 0.0
- CC(=O)c1cccc(/C=C\Cc2ccccc2)c1: 0.4